# Effects of one substituent (computed, isolated molecules, 298.15 K, ±0.5 kcal/mol)

## Bond dissociation enthalpy

{"substituent": "tert-butyl", "molecule": "CC(C)(C)c1cccc2ccc(C(F)(F)F)cc12", "product": "CC(C)(C)c1cccc2[c]cc(C(F)(F)F)cc12 + [H]", "bond_dissociation_enthalpy_kcal_per_mol": 113.3}
{"substituent": "isopropyl", "molecule": "CC(C)c1cccc2ccc(C(F)(F)F)cc12", "product": "CC(C)c1cccc2[c]cc(C(F)(F)F)cc12 + [H]", "bond_dissociation_enthalpy_kcal_per_mol": 113.4}
{"substituent": "aminomethyl", "molecule": "NCc1cccc2ccc(C(F)(F)F)cc12", "product": "NCc1cccc2[c]cc(C(F)(F)F)cc12 + [H]", "bond_dissociation_enthalpy_kcal_per_mol": 113.5}
{"substituent": "ethyl", "molecule": "CCc1cccc2ccc(C(F)(F)F)cc12", "product": "CCc1cccc2[c]cc(C(F)(F)F)cc12 + [H]", "bond_dissociation_enthalpy_kcal_per_mol": 113.5}
{"substituent": "cyclopropyl", "molecule": "FC(F)(F)c1ccc2cccc(C3CC3)c2c1", "product": "FC(F)(F)c1c[c]c2cccc(C3CC3)c2c1 + [H]", "bond_dissociation_enthalpy_kcal_per_mol": 113.5}
{"substituent": "methyl", "molecule": "Cc1cccc2ccc(C(F)(F)F)cc12", "product": "Cc1cccc2[c]cc(C(F)(F)F)cc12 + [H]", "bond_dissociation_enthalpy_kcal_per_mol": 113.5}
{"substituent": "dimethylamino", "molecule": "CN(C)c1cccc2ccc(C(F)(F)F)cc12", "product": "CN(C)c1cccc2[c]cc(C(F)(F)F)cc12 + [H]", "bond_dissociation_enthalpy_kcal_per_mol": 113.5}
{"substituent": "vinyl", "molecule": "C=Cc1cccc2ccc(C(F)(F)F)cc12", "product": "C=Cc1cccc2[c]cc(C(F)(F)F)cc12 + [H]", "bond_dissociation_enthalpy_kcal_per_mol": 113.5}
{"substituent": "amino", "molecule": "Nc1cccc2ccc(C(F)(F)F)cc12", "product": "Nc1cccc2[c]cc(C(F)(F)F)cc12 + [H]", "bond_dissociation_enthalpy_kcal_per_mol": 113.5}
{"substituent": "acetyl", "molecule": "CC(=O)c1cccc2ccc(C(F)(F)F)cc12", "product": "CC(=O)c1cccc2[c]cc(C(F)(F)F)cc12 + [H]", "bond_dissociation_enthalpy_kcal_per_mol": 113.6}
{"substituent": "methoxycarbonyl", "molecule": "COC(=O)c1cccc2ccc(C(F)(F)F)cc12", "product": "COC(=O)c1cccc2[c]cc(C(F)(F)F)cc12 + [H]", "bond_dissociation_enthalpy_kcal_per_mol": 113.6}
{"substituent": "carbamoyl", "molecule": "NC(=O)c1cccc2ccc(C(F)(F)F)cc12", "product": "NC(=O)c1cccc2[c]cc(C(F)(F)F)cc12 + [H]", "bond_dissociation_enthalpy_kcal_per_mol": 113.6}
{"substituent": "formyl", "molecule": "O=Cc1cccc2ccc(C(F)(F)F)cc12", "product": "O=Cc1cccc2[c]cc(C(F)(F)F)cc12 + [H]", "bond_dissociation_enthalpy_kcal_per_mol": 113.7}
{"substituent": "ethynyl", "molecule": "C#Cc1cccc2ccc(C(F)(F)F)cc12", "product": "C#Cc1cccc2[c]cc(C(F)(F)F)cc12 + [H]", "bond_dissociation_enthalpy_kcal_per_mol": 113.7}
{"substituent": "bromo", "molecule": "FC(F)(F)c1ccc2cccc(Br)c2c1", "product": "FC(F)(F)c1c[c]c2cccc(Br)c2c1 + [H]", "bond_dissociation_enthalpy_kcal_per_mol": 113.7}
{"substituent": "acetoxy", "molecule": "CC(=O)Oc1cccc2ccc(C(F)(F)F)cc12", "product": "CC(=O)Oc1cccc2[c]cc(C(F)(F)F)cc12 + [H]", "bond_dissociation_enthalpy_kcal_per_mol": 113.8}
{"substituent": "trifluoromethyl", "molecule": "FC(F)(F)c1ccc2cccc(C(F)(F)F)c2c1", "product": "FC(F)(F)c1c[c]c2cccc(C(F)(F)F)c2c1 + [H]", "bond_dissociation_enthalpy_kcal_per_mol": 113.9}
{"substituent": "fluoro", "molecule": "Fc1cccc2ccc(C(F)(F)F)cc12", "product": "Fc1cccc2[c]cc(C(F)(F)F)cc12 + [H]", "bond_dissociation_enthalpy_kcal_per_mol": 113.9}
{"substituent": "nitro", "molecule": "O=[N+]([O-])c1cccc2ccc(C(F)(F)F)cc12", "product": "O=[N+]([O-])c1cccc2[c]cc(C(F)(F)F)cc12 + [H]", "bond_dissociation_enthalpy_kcal_per_mol": 114.0}
{"substituent": "cyano", "molecule": "N#Cc1cccc2ccc(C(F)(F)F)cc12", "product": "N#Cc1cccc2[c]cc(C(F)(F)F)cc12 + [H]", "bond_dissociation_enthalpy_kcal_per_mol": 114.0}

{"substituent": "amino", "molecule": "Nc1ccc(N)[nH]1", "product": "Nc1[c]cc(N)[nH]1 + [H]", "bond_dissociation_enthalpy_kcal_per_mol": 118.9}
{"substituent": "isopropyl", "molecule": "CC(C)c1ccc(N)[nH]1", "product": "CC(C)c1c[c]c(N)[nH]1 + [H]", "bond_dissociation_enthalpy_kcal_per_mol": 119.2}
{"substituent": "4-methylphenyl", "molecule": "Cc1ccc(-c2ccc(N)[nH]2)cc1", "product": "Cc1ccc(-c2c[c]c(N)[nH]2)cc1 + [H]", "bond_dissociation_enthalpy_kcal_per_mol": 119.3}
{"substituent": "benzyl", "molecule": "Nc1ccc(Cc2ccccc2)[nH]1", "product": "Nc1[c]cc(Cc2ccccc2)[nH]1 + [H]", "bond_dissociation_enthalpy_kcal_per_mol": 119.4}
{"substituent": "H", "molecule": "Nc1ccc[nH]1", "product": "Nc1[c]cc[nH]1 + [H]", "bond_dissociation_enthalpy_kcal_per_mol": 119.4}
{"substituent": "aminomethyl", "molecule": "NCc1ccc(N)[nH]1", "product": "NCc1c[c]c(N)[nH]1 + [H]", "bond_dissociation_enthalpy_kcal_per_mol": 119.4}
{"substituent": "phenyl", "molecule": "Nc1ccc(-c2ccccc2)[nH]1", "product": "Nc1[c]cc(-c2ccccc2)[nH]1 + [H]", "bond_dissociation_enthalpy_kcal_per_mol": 119.6}
{"substituent": "acetamido", "molecule": "CC(=O)Nc1ccc(N)[nH]1", "product": "CC(=O)Nc1c[c]c(N)[nH]1 + [H]", "bond_dissociation_enthalpy_kcal_per_mol": 119.6}
{"substituent": "isopropenyl", "molecule": "C=C(C)c1ccc(N)[nH]1", "product": "C=C(C)c1c[c]c(N)[nH]1 + [H]", "bond_dissociation_enthalpy_kcal_per_mol": 119.7}
{"substituent": "methoxycarbonyl", "molecule": "COC(=O)c1ccc(N)[nH]1", "product": "COC(=O)c1c[c]c(N)[nH]1 + [H]", "bond_dissociation_enthalpy_kcal_per_mol": 119.9}
{"substituent": "trifluoromethyl", "molecule": "Nc1ccc(C(F)(F)F)[nH]1", "product": "Nc1[c]cc(C(F)(F)F)[nH]1 + [H]", "bond_dissociation_enthalpy_kcal_per_mol": 120.0}

## Deprotonation enthalpy

{"substituent": "carboxy", "molecule": "CC(C)(C[N+](=O)[O-])C(=O)O", "product": "CC(C)([CH-][N+](=O)[O-])C(=O)O", "deprotonation_enthalpy_kcal_per_mol": 334.2}
{"substituent": "methylsulfonyl", "molecule": "CC(C)(C[N+](=O)[O-])S(C)(=O)=O", "product": "CC(C)([CH-][N+](=O)[O-])S(C)(=O)=O", "deprotonation_enthalpy_kcal_per_mol": 338.6}
{"substituent": "carbamoyl", "molecule": "CC(C)(C[N+](=O)[O-])C(N)=O", "product": "CC(C)([CH-][N+](=O)[O-])C(N)=O", "deprotonation_enthalpy_kcal_per_mol": 341.4}
{"substituent": "nitro", "molecule": "CC(C)(C[N+](=O)[O-])[N+](=O)[O-]", "product": "CC(C)([CH-][N+](=O)[O-])[N+](=O)[O-]", "deprotonation_enthalpy_kcal_per_mol": 342.5}
{"substituent": "acetyl", "molecule": "CC(=O)C(C)(C)C[N+](=O)[O-]", "product": "CC(=O)C(C)(C)[CH-][N+](=O)[O-]", "deprotonation_enthalpy_kcal_per_mol": 346.4}
{"substituent": "mercapto", "molecule": "CC(C)(S)C[N+](=O)[O-]", "product": "CC(C)(S)[CH-][N+](=O)[O-]", "deprotonation_enthalpy_kcal_per_mol": 346.6}
{"substituent": "hydroxy", "molecule": "CC(C)(O)C[N+](=O)[O-]", "product": "CC(C)(O)[CH-][N+](=O)[O-]", "deprotonation_enthalpy_kcal_per_mol": 347.0}
{"substituent": "trifluoromethyl", "molecule": "CC(C)(C[N+](=O)[O-])C(F)(F)F", "product": "CC(C)([CH-][N+](=O)[O-])C(F)(F)F", "deprotonation_enthalpy_kcal_per_mol": 347.0}
{"substituent": "hydroxymethyl", "molecule": "CC(C)(CO)C[N+](=O)[O-]", "product": "CC(C)([CH-][N+](=O)[O-])CO", "deprotonation_enthalpy_kcal_per_mol": 347.4}
{"substituent": "fluoro", "molecule": "CC(C)(F)C[N+](=O)[O-]", "product": "CC(C)(F)[CH-][N+](=O)[O-]", "deprotonation_enthalpy_kcal_per_mol": 349.8}
{"substituent": "methoxycarbonyl", "molecule": "COC(=O)C(C)(C)C[N+](=O)[O-]", "product": "COC(=O)C(C)(C)[CH-][N+](=O)[O-]", "deprotonation_enthalpy_kcal_per_mol": 350.0}
{"substituent": "methoxy", "molecule": "COC(C)(C)C[N+](=O)[O-]", "product": "COC(C)(C)[CH-][N+](=O)[O-]", "deprotonation_enthalpy_kcal_per_mol": 351.5}
{"substituent": "acetoxy", "molecule": "CC(=O)OC(C)(C)C[N+](=O)[O-]", "product": "CC(=O)OC(C)(C)[CH-][N+](=O)[O-]", "deprotonation_enthalpy_kcal_per_mol": 351.8}
{"substituent": "phenyl", "molecule": "CC(C)(C[N+](=O)[O-])c1ccccc1", "product": "CC(C)([CH-][N+](=O)[O-])c1ccccc1", "deprotonation_enthalpy_kcal_per_mol": 352.0}
{"substituent": "ethynyl", "molecule": "C#CC(C)(C)C[N+](=O)[O-]", "product": "C#CC(C)(C)[CH-][N+](=O)[O-]", "deprotonation_enthalpy_kcal_per_mol": 352.0}
{"substituent": "dimethylamino", "molecule": "CN(C)C(C)(C)C[N+](=O)[O-]", "product": "CN(C)C(C)(C)[CH-][N+](=O)[O-]", "deprotonation_enthalpy_kcal_per_mol": 353.8}
{"substituent": "isopropyl", "molecule": "CC(C)C(C)(C)C[N+](=O)[O-]", "product": "CC(C)C(C)(C)[CH-][N+](=O)[O-]", "deprotonation_enthalpy_kcal_per_mol": 354.6}
{"substituent": "cyclopropyl", "molecule": "CC(C)(C[N+](=O)[O-])C1CC1", "product": "CC(C)([CH-][N+](=O)[O-])C1CC1", "deprotonation_enthalpy_kcal_per_mol": 354.8}
{"substituent": "ethyl", "molecule": "CCC(C)(C)C[N+](=O)[O-]", "product": "CCC(C)(C)[CH-][N+](=O)[O-]", "deprotonation_enthalpy_kcal_per_mol": 354.9}
{"substituent": "tert-butyl", "molecule": "CC(C)(C)C(C)(C)C[N+](=O)[O-]", "product": "CC(C)(C)C(C)(C)[CH-][N+](=O)[O-]", "deprotonation_enthalpy_kcal_per_mol": 355.2}